Bond lengths and angles (calculated, isolated molecules, atoms numbered as in the SMILES, hydrogens last):

**Fc1ccc(/C=C/OCCc2ccccc2)cc1**

bond     length (Å)
F1-C2    1.345
C2:C3    1.381
C3:C4    1.390
C4:C5    1.398
C5-C6    1.468
C6=C7    1.340
C7-O8    1.352
O8-C9    1.419
C9-C10   1.516
C10-C11  1.504
C11:C12  1.394
C12:C13  1.391
C13:C14  1.390
C14:C15  1.391
C15:C16  1.390
C5:C17   1.400
C17:C18  1.388
C18:C2   1.383
C16:C11  1.395
C3-H19   1.080
C4-H20   1.082
C6-H21   1.081
C7-H22   1.081
C9-H23   1.094
C9-H24   1.094
C10-H25  1.090
C10-H26  1.090
C12-H27  1.083
C13-H28  1.081
C14-H29  1.081
C15-H30  1.081
C16-H31  1.083
C17-H32  1.081
C18-H33  1.080

angle        value (degrees)
F1-C2-C3     119.1
F1-C2-C18    118.9
C3-C2-C18    122.0
C2-C3-C4     118.4
C3-C4-C5     121.6
C4-C5-C6     119.1
C4-C5-C17    118.0
C6-C5-C17    122.9
C5-C6-C7     123.3
C6-C7-O8     127.4
C7-O8-C9     116.3
O8-C9-C10    108.0
C9-C10-C11   110.2
C10-C11-C12  120.7

**C=C[C@@H](O/C=C\CC)C(=O)O**

bond     length (Å)
C1=C2    1.330
C2-C3    1.501
C3-O4    1.416
O4-C5    1.375
C5=C6    1.330
C6-C7    1.496
C7-C8    1.527
C3-C9    1.530
C9=O10   1.197
C9-O11   1.335
C1-H12   1.080
C1-H13   1.080
C2-H14   1.082
C3-H15   1.095
C5-H16   1.083
C6-H17   1.082
C7-H18   1.089
C7-H19   1.092
C8-H20   1.089
C8-H21   1.090
C8-H22   1.089
O11-H23  0.968

angle       value (degrees)
C1-C2-C3    123.7
C2-C3-O4    113.1
C2-C3-C9    109.7
O4-C3-C9    108.4
C3-O4-C5    115.2
O4-C5-C6    121.9
C5-C6-C7    125.6
C6-C7-C8    111.7
C3-C9-O10   121.5
C3-C9-O11   115.5
O10-C9-O11  123.0

**O=C(CC(=O)[N+](=O)[O-])c1ccc(Cl)cc1**

bond      length (Å)
O1=C2     1.213
C2-C3     1.523
C3-C4     1.498
C4=O5     1.179
C4-N6     1.554
N6=O7     1.224
N6-O8     1.209
C2-C9     1.483
C9:C10    1.397
C10:C11   1.384
C11:C12   1.392
C12-Cl13  1.725
C12:C14   1.388
C14:C15   1.389
C15:C9    1.395
C3-H16    1.089
C3-H17    1.088
C10-H18   1.080
C11-H19   1.080
C14-H20   1.079
C15-H21   1.081

angle       value (degrees)
O1-C2-C3    119.2
O1-C2-C9    122.2
C3-C2-C9    118.5
C2-C3-C4    108.8
C3-C4-O5    129.2
C3-C4-N6    112.9
O5-C4-N6    117.9
C4-N6-O7    115.8
C4-N6-O8    117.0
O7-N6-O8    127.2
C2-C9-C10   118.1
C2-C9-C15   122.3
C10-C9-C15  119.6
C9-C10-C11  120.4

**Cc1cccc(C(=O)C[N+](=O)[O-])c1**

bond     length (Å)
C1-C2    1.502
C2:C3    1.398
C3:C4    1.388
C4:C5    1.390
C5:C6    1.394
C6-C7    1.486
C7=O8    1.208
C7-C9    1.527
C9-N10   1.482
N10=O11  1.220
N10-O12  1.219
C6:C13   1.397
C13:C2   1.389
C1-H14   1.088
C1-H15   1.090
C1-H16   1.089
C3-H17   1.082
C4-H18   1.080
C5-H19   1.081
C9-H20   1.086
C9-H21   1.086
C13-H22  1.082

angle       value (degrees)
C1-C2-C3    120.6
C1-C2-C13   121.0
C3-C2-C13   118.4
C2-C3-C4    121.1
C3-C4-C5    120.0
C4-C5-C6    119.6
C5-C6-C7    122.2
C5-C6-C13   119.9
C7-C6-C13   117.9
C6-C7-O8    122.9
C6-C7-C9    116.6
O8-C7-C9    120.5
C7-C9-N10   109.0
C9-N10-O11  116.9